# Bond dissociation enthalpy by substituent, calculated (isolated molecules, 298.15 K, machine-learned potential, ±2 kJ/mol)

| substituent | molecule | product | bond dissociation enthalpy (kJ/mol) |
| --- | --- | --- | --- |
| dimethylamino | CN(C)c1coc(Br)n1 | CN(C)c1[c]oc(Br)n1 + [H] | 470 |
| amino | Nc1coc(Br)n1 | Nc1[c]oc(Br)n1 + [H] | 486 |
| phenyl | Brc1nc(-c2ccccc2)co1 | Brc1nc(-c2ccccc2)[c]o1 + [H] | 508 |
| tert-butyl | CC(C)(C)c1coc(Br)n1 | CC(C)(C)c1[c]oc(Br)n1 + [H] | 508 |
| cyclopropyl | Brc1nc(C2CC2)co1 | Brc1nc(C2CC2)[c]o1 + [H] | 509 |
| vinyl | C=Cc1coc(Br)n1 | C=Cc1[c]oc(Br)n1 + [H] | 509 |
| H | Brc1ncco1 | Brc1nc[c]o1 + [H] | 509 |
| aminomethyl | NCc1coc(Br)n1 | NCc1[c]oc(Br)n1 + [H] | 510 |
| methylthio | CSc1coc(Br)n1 | CSc1[c]oc(Br)n1 + [H] | 510 |
| hydroxymethyl | OCc1coc(Br)n1 | OCc1[c]oc(Br)n1 + [H] | 511 |
| formyl | O=Cc1coc(Br)n1 | O=Cc1[c]oc(Br)n1 + [H] | 514 |
| methoxy | COc1coc(Br)n1 | COc1[c]oc(Br)n1 + [H] | 514 |
| cyano | N#Cc1coc(Br)n1 | N#Cc1[c]oc(Br)n1 + [H] | 515 |
| carboxy | O=C(O)c1coc(Br)n1 | O=C(O)c1[c]oc(Br)n1 + [H] | 516 |
| carbamoyl | NC(=O)c1coc(Br)n1 | NC(=O)c1[c]oc(Br)n1 + [H] | 516 |
| chloro | Clc1coc(Br)n1 | Clc1[c]oc(Br)n1 + [H] | 516 |
| hydroxy | Oc1coc(Br)n1 | Oc1[c]oc(Br)n1 + [H] | 518 |
| methylsulfonyl | CS(=O)(=O)c1coc(Br)n1 | CS(=O)(=O)c1[c]oc(Br)n1 + [H] | 518 |
| acetamido | CC(=O)Nc1coc(Br)n1 | CC(=O)Nc1[c]oc(Br)n1 + [H] | 518 |
| nitro | O=[N+]([O-])c1coc(Br)n1 | O=[N+]([O-])c1[c]oc(Br)n1 + [H] | 520 |

| substituent | molecule | product | bond dissociation enthalpy (kJ/mol) |
| --- | --- | --- | --- |
| tert-butyl | C#Cc1cccc(NCC(C)(C)C)c1 | C#Cc1cccc([N]CC(C)(C)C)c1 + [H] | 366 |
| hydroxymethyl | C#Cc1cccc(NCCO)c1 | C#Cc1cccc([N]CCO)c1 + [H] | 367 |
| trifluoromethyl | C#Cc1cccc(NCC(F)(F)F)c1 | C#Cc1cccc([N]CC(F)(F)F)c1 + [H] | 369 |
| ethyl | C#Cc1cccc(NCCC)c1 | C#Cc1cccc([N]CCC)c1 + [H] | 371 |
| methyl | C#Cc1cccc(NCC)c1 | C#Cc1cccc([N]CC)c1 + [H] | 372 |
| carboxy | C#Cc1cccc(NCC(=O)O)c1 | C#Cc1cccc([N]CC(=O)O)c1 + [H] | 373 |
| benzyl | C#Cc1cccc(NCCc2ccccc2)c1 | C#Cc1cccc([N]CCc2ccccc2)c1 + [H] | 373 |
| cyclopropyl | C#Cc1cccc(NCC2CC2)c1 | C#Cc1cccc([N]CC2CC2)c1 + [H] | 374 |
| cyano | C#Cc1cccc(NCC#N)c1 | C#Cc1cccc([N]CC#N)c1 + [H] | 374 |
| amino | C#Cc1cccc(NCN)c1 | C#Cc1cccc([N]CN)c1 + [H] | 374 |
| phenyl | C#Cc1cccc(NCc2ccccc2)c1 | C#Cc1cccc([N]Cc2ccccc2)c1 + [H] | 375 |
| methylsulfonyl | C#Cc1cccc(NCS(C)(=O)=O)c1 | C#Cc1cccc([N]CS(C)(=O)=O)c1 + [H] | 375 |
| vinyl | C#Cc1cccc(NCC=C)c1 | C#Cc1cccc([N]CC=C)c1 + [H] | 376 |
| aminomethyl | C#Cc1cccc(NCCN)c1 | C#Cc1cccc([N]CCN)c1 + [H] | 376 |
| ethynyl | C#CCNc1cccc(C#C)c1 | C#CC[N]c1cccc(C#C)c1 + [H] | 376 |
| acetyl | C#Cc1cccc(NCC(C)=O)c1 | C#Cc1cccc([N]CC(C)=O)c1 + [H] | 383 |
| formyl | C#Cc1cccc(NCC=O)c1 | C#Cc1cccc([N]CC=O)c1 + [H] | 384 |
| bromo | C#Cc1cccc(NCBr)c1 | C#Cc1cccc([N]CBr)c1 + [H] | 386 |
| fluoro | C#Cc1cccc(NCF)c1 | C#Cc1cccc([N]CF)c1 + [H] | 387 |
| acetoxy | C#Cc1cccc(NCOC(C)=O)c1 | C#Cc1cccc([N]COC(C)=O)c1 + [H] | 392 |

| substituent | molecule | product | bond dissociation enthalpy (kJ/mol) |
| --- | --- | --- | --- |
| formyl | C=CNC(C=C)C=O | C=CN[CH]C=O + [CH]=C | 315 |
| acetyl | C=CNC(C=C)C(C)=O | C=CN[CH]C(C)=O + [CH]=C | 321 |
| vinyl | C=CNC(C=C)C=C | C=C[CH]NC=C + [CH]=C | 324 |
| 4-cyanophenyl | C=CNC(C=C)c1ccc(C#N)cc1 | C=CN[CH]c1ccc(C#N)cc1 + [CH]=C | 331 |
| methoxycarbonyl | C=CNC(C=C)C(=O)OC | C=CN[CH]C(=O)OC + [CH]=C | 335 |
| 2-thienyl | C=CNC(C=C)c1cccs1 | C=CN[CH]c1cccs1 + [CH]=C | 336 |
| ethynyl | C#CC(C=C)NC=C | C#C[CH]NC=C + [CH]=C | 337 |
| phenyl | C=CNC(C=C)c1ccccc1 | C=CN[CH]c1ccccc1 + [CH]=C | 340 |
| silyl | C=CNC([SiH3])C=C | C=CN[CH][SiH3] + [CH]=C | 357 |
| 2-oxopropyl | C=CNC(C=C)CC(C)=O | C=CN[CH]CC(C)=O + [CH]=C | 378 |
| cyclopropyl | C=CNC(C=C)C1CC1 | C=CN[CH]C1CC1 + [CH]=C | 379 |
| dimethylamino | C=CNC(C=C)N(C)C | C=CN[CH]N(C)C + [CH]=C | 381 |
| 2-hydroxyethyl | C=CNC(C=C)CCO | C=CN[CH]CCO + [CH]=C | 382 |
| isopropyl | C=CNC(C=C)C(C)C | C=CN[CH]C(C)C + [CH]=C | 382 |
| hydroxymethyl | C=CNC(C=C)CO | C=CN[CH]CO + [CH]=C | 383 |
| H | C=CCNC=C | [CH]=C + [CH2]NC=C | 383 |
| ethyl | C=CNC(C=C)CC | C=CN[CH]CC + [CH]=C | 384 |
| methoxymethyl | C=CNC(C=C)COC | C=CN[CH]COC + [CH]=C | 385 |
| propargyl | C#CCC(C=C)NC=C | C#CC[CH]NC=C + [CH]=C | 386 |
| cyanomethyl | C=CNC(C=C)CC#N | C=CN[CH]CC#N + [CH]=C | 386 |